## Electron affinities of radicals, calculated (isolated molecules, 298.15 K, machine-learned potential, ±2 kJ/mol)

radical: anion; electron affinity (kJ/mol)
CC([CH]C#N)CS(C)(=O)=O: CC([CH-]C#N)CS(C)(=O)=O; 207.3
CC([CH]S(C)(=O)=O)CC#N: CC([CH-]S(C)(=O)=O)CC#N; 235.9
[CH2]S(=O)(=O)CC(C)CC#N: [CH2-]S(=O)(=O)CC(C)CC#N; 251.9
[O]C1CN(C=O)CCO1: O=CN1CCOC([O-])C1; 279.9
CC(C)(C)C[N]C(=O)C(N)c1ccccc1: CC(C)(C)C[N-]C(=O)C(N)c1ccccc1; 290.4
CC(C)(C)CNC(=O)[C](N)c1ccccc1: CC(C)(C)CNC(=O)[C-](N)c1ccccc1; 125.6
CC(C)(C)CNC(=O)C([NH])c1ccccc1: CC(C)(C)CNC(=O)C([NH-])c1ccccc1; 176.3
[CH2]C(=O)c1cc(Cl)n[nH]1: [CH2-]C(=O)c1cc(Cl)n[nH]1; 254.2
CC(=O)C1=CC(Cl)=N[N]1: CC(=O)c1cc(Cl)n[n-]1; 364.8
[CH2]S(=O)(=O)OC(C)Oc1ccccc1: [CH2-]S(=O)(=O)OC(C)Oc1ccccc1; 266.3